Conformers of Nc1ccc(NC(=O)NCO)cc1 (computed, gas phase, atoms numbered as in the SMILES, hydrogens last, machine-learned potential, ±0.1 kcal/mol):

conformer: shape | energy above the lowest (kcal/mol)
1: H14-N1-C2-C3 26°; C4-C5-N6-C7 -63°; C5-N6-C7-O8 -177°; N6-C7-N9-C10 -172°; C7-N9-C10-O11 61°; hydrogen bond O11-H···O8 2.25 Å | 0.00
2: H14-N1-C2-C3 26°; C4-C5-N6-C7 88°; C5-N6-C7-O8 173°; N6-C7-N9-C10 -170°; C7-N9-C10-O11 62°; hydrogen bond O11-H···O8 2.27 Å | 0.27
3: H14-N1-C2-C3 -27°; C4-C5-N6-C7 4°; C5-N6-C7-O8 3°; N6-C7-N9-C10 174°; C7-N9-C10-O11 -64°; hydrogen bond O11-H···O8 2.27 Å | 0.81
4: H14-N1-C2-C3 -154°; C4-C5-N6-C7 8°; C5-N6-C7-O8 0°; N6-C7-N9-C10 26°; C7-N9-C10-O11 -76°; hydrogen bond N6-H···O11 2.10 Å | 2.10